# Computed bond strengths (isolated molecules, 298.15 K, ±1.8 kJ/mol)

## Oc1cocc1O

bond: radicals formed | bond dissociation enthalpy (kJ/mol)
O-H: [O]c1cocc1O + hydrogen atom, [H] | 324.8
C-O: hydroxyl radical, [OH] + Oc1[c]coc1 | 476.2
C-H: Oc1[c]occ1O + hydrogen atom, [H] | 503.5

## Oc1cocc1S

S-H: Oc1cocc1[S] + hydrogen atom, [H] | 317.6
O-H: [O]c1cocc1S + hydrogen atom, [H] | 339.7
C-S: Oc1[c]coc1 + sulfanyl radical, [SH] | 405.2
C-O: hydroxyl radical, [OH] + Sc1[c]coc1 | 486.5
C-H: Oc1co[c]c1S + hydrogen atom, [H] | 502.3
C-H: Oc1[c]occ1S + hydrogen atom, [H] | 508.6